Heats of reaction, computed (isolated molecules, 298.15 K, ±2 to 4 kJ/mol):

reaction                                                                                                           type                                             reaction enthalpy (kJ/mol)  ΔG (kJ/mol)
COc1ccc(CC(N)(O)C(F)F)cc1 + O[N+](=O)[O-] (nitric acid) → COc1ccc(CC(N)(O)C(F)F)c([N+](=O)[O-])c1 + O (water)      nitration of the aromatic ring with nitric acid  -119.7                      -110.6
COc1ccc(CC(N)(O)C(F)F)cc1 → COc1ccc(C=C(N)C(F)F)cc1 + O (water)                                                    loss of water                                    45.0                        -4.9
COc1ccc(CC(N)(O)c2ccco2)cc1 + C (methane) → COc1ccc(CC(N)O)cc1 + Cc1ccco1 (2-methylfuran)                          exchange of groups with methane                  19.5                        6.4
COc1ccc(CC(N)(O)c2ccco2)cc1 + O[N+](=O)[O-] (nitric acid) → COc1ccc(CC(N)(O)c2cc([N+](=O)[O-])co2)cc1 + O (water)  nitration of the aromatic ring with nitric acid  -110.5                      -104.1
CP(C)C(C)(N)O + C (methane) → CC (ethane) + CP(C)C(N)O                                                             exchange of groups with methane                  27.6                        21.9
CP(C)C(C)(N)O → C=C(N)P(C)C + O (water)                                                                            loss of water                                    49.6                        1.9
CP(C)C(N)(O)CCCl + ClCl (chlorine) → CP(CCl)C(N)(O)CCCl + Cl (hydrogen chloride)                                   chlorination of a saturated carbon               -106.0                      -105.0
CP(C)C(N)(O)CCCl + C (methane) → CCCl (chloroethane) + CP(C)C(C)(N)O                                               exchange of groups with methane                  5.4                         -5.1